Calculated conformers (gas phase, atoms numbered as in the SMILES, hydrogens last, ±0.1 kcal/mol)

**N#C[C@@H]1N[C@@H]1c1cccs1**

| conformer | shape | relative energy (kcal/mol) |
| --- | --- | --- |
| 1 | N4-C5-C6-C7 -4° | 0.00 |
| 2 | N4-C5-C6-C7 179° | 0.08 |
| 3 | N4-C5-C6-C7 23° | 0.22 |
| 4 | N4-C5-C6-C7 -119° | 0.33 |

**N#C[C@@H]1N[C@H]1c1cccs1**

| conformer | shape | relative energy (kcal/mol) |
| --- | --- | --- |
| 1 | N4-C5-C6-C7 -172° | 0.00 |
| 2 | N4-C5-C6-C7 0° | 0.37 |
| 3 | N4-C5-C6-C7 100° | 1.80 |
| 4 | N4-C5-C6-C7 -59° | 2.11 |

**N#CC[C@@H]1N[C@@H]1B(O)O**

| conformer | shape | relative energy (kcal/mol) |
| --- | --- | --- |
| 1 | C2-C3-C4-N5 -82°; N5-C6-B7-O8 -179°; C6-B7-O8-H15 -179°; C6-B7-O9-H16 5°; hydrogen bond O9-H···N5 2.22 Å | 0.00 |
| 2 | C2-C3-C4-N5 157°; N5-C6-B7-O8 -176°; C6-B7-O8-H15 3°; C6-B7-O9-H16 4°; hydrogen bond O9-H···N5 2.22 Å | 2.34 |
| 3 | C2-C3-C4-N5 -80°; N5-C6-B7-O8 -22°; C6-B7-O8-H15 178°; C6-B7-O9-H16 0° | 3.51 |

**N#CC[C@@H]1N[C@H]1B(O)O**

| conformer | shape | relative energy (kcal/mol) |
| --- | --- | --- |
| 1 | C2-C3-C4-N5 150°; N5-C6-B7-O8 19°; C6-B7-O8-H15 178°; C6-B7-O9-H16 -1° | 0.00 |
| 2 | C2-C3-C4-N5 -86°; N5-C6-B7-O8 23°; C6-B7-O8-H15 179°; C6-B7-O9-H16 1° | 0.88 |
| 3 | C2-C3-C4-N5 47°; N5-C6-B7-O8 25°; C6-B7-O8-H15 180°; C6-B7-O9-H16 1° | 0.95 |
| 4 | C2-C3-C4-N5 151°; N5-C6-B7-O8 29°; C6-B7-O8-H15 2°; C6-B7-O9-H16 0° | 5.36 |
| 5 | C2-C3-C4-N5 161°; N5-C6-B7-O8 45°; C6-B7-O8-H15 -178°; C6-B7-O9-H16 -179° | 6.84 |

**N#CC[C@@H]1N[C@@H]1C(F)F**

| conformer | shape | relative energy (kcal/mol) |
| --- | --- | --- |
| 1 | C2-C3-C4-N5 147°; N5-C6-C7-F8 85° | 0.00 |
| 2 | C2-C3-C4-N5 -92°; N5-C6-C7-F8 -40° | 0.03 |
| 3 | C2-C3-C4-N5 29°; N5-C6-C7-F8 -140° | 0.11 |
| 4 | C2-C3-C4-N5 159°; N5-C6-C7-F8 -43° | 0.56 |
| 5 | C2-C3-C4-N5 -90°; N5-C6-C7-F8 81° | 0.89 |

**N#CC[C@@H]1N[C@H]1C(F)F**

| conformer | shape | relative energy (kcal/mol) |
| --- | --- | --- |
| 1 | C2-C3-C4-N5 153°; N5-C6-C7-F8 35° | 0.00 |
| 2 | C2-C3-C4-N5 -86°; N5-C6-C7-F8 156° | 0.78 |
| 3 | C2-C3-C4-N5 -86°; N5-C6-C7-F8 -80° | 1.49 |
| 4 | C2-C3-C4-N5 161°; N5-C6-C7-F8 156° | 1.99 |
| 5 | C2-C3-C4-N5 158°; N5-C6-C7-F8 41° | 3.16 |